Calculated reaction enthalpies from bond strengths (isolated molecules, 298.15 K, bond dissociation enthalpies in kcal/mol, machine-learned potential, ±0.5 kcal/mol)

CC(=O)NC1CCC(=O)CC1 + hydrogen, [H][H] -> acetaldehyde, CC=O + NC1CCC(=O)CC1; broken C-N in CC(=O)NC1CCC(=O)CC1 96.9, H-H in hydrogen, [H][H] 104.1; formed C-H in acetaldehyde, CC=O 89.1, N-H in NC1CCC(=O)CC1 101.0; ΔH 201.0 - 190.1 = 10.9 kcal/mol